## Heats of reaction (computed, gas phase, 298.15 K, ±3 kJ/mol)

reaction,type,heat of reaction (kJ/mol),ΔG (kJ/mol)
C=CN1CCC(C(=O)OC)CC1 + O ⇌ C=CN1CCC(C(=O)O)CC1 + CO,hydrolysis of the C(=O)-O bond,20.6,15.5
CN=C(C)P(C)C + ClCl ⇌ CN=C(CCl)P(C)C + Cl,chlorination of a saturated carbon,-109.2,-102.8
O=C(O)c1cncnc1 + C ⇌ Cc1cncnc1 + O=CO,exchange of groups with methane,31.8,20.9
NNC1CCC1Cl ⇌ NNC1=CCC1 + Cl,loss of hydrogen chloride,61.0,15.4
CC(=O)NCOC(=O)C(N)C=O + [H][H] ⇌ CC(=O)NCOC(=O)C(N)CO,hydrogenation of the C=O bond,-85.0,-47.6
CC(=O)CC(C)CN + ClCl ⇌ CC(=O)CC(C)C(N)Cl + Cl,chlorination of a saturated carbon,-148.2,-146.2
C#CCC(=O)SC + OO ⇌ C#CCC(=O)S(C)=O + O,oxidation of the sulfur atom with hydrogen peroxide,-169.1,-164.4
CCc1cc(Cl)n[nH]1 + O[N+](=O)[O-] ⇌ CCc1[nH]nc(Cl)c1[N+](=O)[O-] + O,nitration of the aromatic ring with nitric acid,-109.0,-100.8